Bond strengths (calculated, gas phase, 298.15 K, some bonds left out, machine-learned potential, ±2 kJ/mol)

**CC(C)CC(CN)C(=O)NCC(C)(C)C**

| bond | radicals formed | bond dissociation enthalpy (kJ/mol) |
| --- | --- | --- |
| C-C | CC(C)C[CH]C(=O)NCC(C)(C)C + [CH2]N | 326 |
| C-C | [CH2]NC(=O)C(CN)CC(C)C + C[C](C)C | 340 |
| C-C | [CH2]C(C)C + CC(C)(C)CNC(=O)[CH]CN | 357 |
| C-N | [CH2]C(CC(C)C)C(=O)NCC(C)(C)C + [NH2] | 369 |
| C-C | [CH3] + C[CH]CC(CN)C(=O)NCC(C)(C)C | 370 |
| C-C | C[CH]C + [CH2]C(CN)C(=O)NCC(C)(C)C | 371 |
| C-C | C[C](C)CNC(=O)C(CN)CC(C)C + [CH3] | 373 |
| C-C | CC(C)C[CH]CN + CC(C)(C)CN[C]=O | 375 |
| C-H | CC(C)C[C](CN)C(=O)NCC(C)(C)C + [H] | 385 |
| C-H | CC(C)CC([CH]N)C(=O)NCC(C)(C)C + [H] | 389 |
| C-H | CC(C)CC(CN)C(=O)N[CH]C(C)(C)C + [H] | 393 |
| C-H | C[C](C)CC(CN)C(=O)NCC(C)(C)C + [H] | 406 |
| C-H | CC(C)[CH]C(CN)C(=O)NCC(C)(C)C + [H] | 414 |
| C-N | CC(C)CC([C]=O)CN + CC(C)(C)C[NH] | 415 |
| C-N | CC(C)CC(CN)C([NH])=O + [CH2]C(C)(C)C | 417 |
| N-H | CC(C)CC(C[NH])C(=O)NCC(C)(C)C + [H] | 427 |
| C-H | [CH2]C(C)CC(CN)C(=O)NCC(C)(C)C + [H] | 427 |
| C-H | [CH2]C(C)(C)CNC(=O)C(CN)CC(C)C + [H] | 428 |
| N-H | CC(C)CC(CN)C(=O)[N]CC(C)(C)C + [H] | 451 |

**O=C(C=C[SiH3])OCc1ccc([N+](=O)[O-])cc1**

| bond | radicals formed | bond dissociation enthalpy (kJ/mol) |
| --- | --- | --- |
| C-N | O=C(C=C[SiH3])OCc1cc[c]cc1 + O=[N+][O-] | 307 |
| C-O | [O]C(=O)C=C[SiH3] + [CH2]c1ccc([N+](=O)[O-])cc1 | 320 |
| C-H | O=C(C=C[SiH3])O[CH]c1ccc([N+](=O)[O-])cc1 + [H] | 356 |
| Si-H | O=C(C=C[SiH2])OCc1ccc([N+](=O)[O-])cc1 + [H] | 375 |
| C-Si | [CH]=CC(=O)OCc1ccc([N+](=O)[O-])cc1 + [SiH3] | 414 |
| C-O | O=[C]C=C[SiH3] + [O]Cc1ccc([N+](=O)[O-])cc1 | 421 |
| C-C | [CH2]OC(=O)C=C[SiH3] + O=[N+]([O-])c1cc[c]cc1 | 427 |
| C-C | O=[C]OCc1ccc([N+](=O)[O-])cc1 + [CH]=C[SiH3] | 432 |
| C-H | O=C(C=[C][SiH3])OCc1ccc([N+](=O)[O-])cc1 + [H] | 440 |
| C-H | O=C([C]=C[SiH3])OCc1ccc([N+](=O)[O-])cc1 + [H] | 460 |
| C-H | O=C(C=C[SiH3])OCc1[c]cc([N+](=O)[O-])cc1 + [H] | 475 |
| C-H | O=C(C=C[SiH3])OCc1c[c]c([N+](=O)[O-])cc1 + [H] | 484 |

**O=C(O)N1CCC(C2CC2)C1**

| bond | radicals formed | bond dissociation enthalpy (kJ/mol) |
| --- | --- | --- |
| C-H | O=C(O)N1[CH]CC(C2CC2)C1 + [H] | 389 |
| C-H | O=C(O)N1[CH]C(C2CC2)CC1 + [H] | 389 |
| C-H | O=C(O)N1CC[C](C2CC2)C1 + [H] | 401 |
| C-N | O=[C]O + C1CC(C2CC2)C[N]1 | 404 |
| C-C | O=C(O)N1C[CH]CC1 + [CH]1CC1 | 410 |
| C-H | O=C(O)N1C[CH]C(C2CC2)C1 + [H] | 416 |
| C-H | O=C(O)N1CCC([C]2CC2)C1 + [H] | 446 |
| O-H | [O]C(=O)N1CCC(C2CC2)C1 + [H] | 455 |
| C-O | O=[C]N1CCC(C2CC2)C1 + [OH] | 456 |
| C-H | O=C(O)N1CCC(C2[CH]C2)C1 + [H] | 456 |

**CC(CBr)[N+](=O)[O-]**

| bond | radicals formed | bond dissociation enthalpy (kJ/mol) |
| --- | --- | --- |
| C-N | C[CH]CBr + O=[N+][O-] | 237 |
| C-Br | [CH2]C(C)[N+](=O)[O-] + [Br] | 293 |
| C-C | C[CH][N+](=O)[O-] + [CH2]Br | 354 |
| C-C | [CH3] + O=[N+]([O-])[CH]CBr | 367 |
| C-H | C[C](CBr)[N+](=O)[O-] + [H] | 386 |
| C-H | CC([CH]Br)[N+](=O)[O-] + [H] | 415 |
| C-H | [CH2]C(CBr)[N+](=O)[O-] + [H] | 431 |

**CC(C)c1ccc(Cl)c(-c2ccccc2)c1**

| bond | radicals formed | bond dissociation enthalpy (kJ/mol) |
| --- | --- | --- |
| C-C | [CH3] + C[CH]c1ccc(Cl)c(-c2ccccc2)c1 | 320 |
| C-H | C[C](C)c1ccc(Cl)c(-c2ccccc2)c1 + [H] | 363 |
| C-Cl | CC(C)c1cc[c]c(-c2ccccc2)c1 + [Cl] | 399 |
| C-C | C[CH]C + Clc1cc[c]cc1-c1ccccc1 | 425 |
| C-H | [CH2]C(C)c1ccc(Cl)c(-c2ccccc2)c1 + [H] | 425 |
| C-H | CC(C)c1[c]c(-c2ccccc2)c(Cl)cc1 + [H] | 469 |
| C-H | CC(C)c1[c]cc(Cl)c(-c2ccccc2)c1 + [H] | 470 |
| C-H | CC(C)c1ccc(Cl)c(-c2c[c]ccc2)c1 + [H] | 471 |
| C-H | CC(C)c1ccc(Cl)c(-c2[c]cccc2)c1 + [H] | 472 |
| C-H | CC(C)c1ccc(Cl)c(-c2cc[c]cc2)c1 + [H] | 472 |
| C-H | CC(C)c1c[c]c(Cl)c(-c2ccccc2)c1 + [H] | 477 |
| C-C | CC(C)c1c[c]c(Cl)cc1 + [c]1ccccc1 | 493 |

**CS(=O)CO[SiH2]C1CCC1**

| bond | radicals formed | bond dissociation enthalpy (kJ/mol) |
| --- | --- | --- |
| C-S | C[S]=O + [CH2]O[SiH2]C1CCC1 | 217 |
| C-S | [CH3] + O=[S]CO[SiH2]C1CCC1 | 236 |
| C-Si | CS(=O)CO[SiH2] + [CH]1CCC1 | 364 |
| Si-H | CS(=O)CO[SiH]C1CCC1 + [H] | 391 |
| C-H | CS(=O)CO[SiH2][C]1CCC1 + [H] | 392 |
| C-H | CS(=O)[CH]O[SiH2]C1CCC1 + [H] | 398 |
| C-O | [CH2]S(C)=O + [O][SiH2]C1CCC1 | 402 |
| C-H | CS(=O)CO[SiH2]C1[CH]CC1 + [H] | 412 |
| C-H | CS(=O)CO[SiH2]C1C[CH]C1 + [H] | 418 |
| C-H | [CH2]S(=O)CO[SiH2]C1CCC1 + [H] | 426 |